**Calculated bond lengths and angles (isolated molecules, atoms numbered as in the SMILES, hydrogens last)**

OCC[C@H]1CC[C@H](CO)[C@@H]2CCC[C@@H]12:

bond: length (Å)
O1-C2: 1.421
C2-C3: 1.519
C3-C4: 1.532
C4-C5: 1.534
C5-C6: 1.528
C6-C7: 1.535
C7-C8: 1.526
C8-O9: 1.422
C7-C10: 1.531
C10-C11: 1.530
C11-C12: 1.547
C12-C13: 1.548
C13-C14: 1.529
C14-C4: 1.531
C14-C10: 1.533

angle: value (degrees)
O1-C2-C3: 113.1
C2-C3-C4: 114.4
C3-C4-C5: 113.0
C3-C4-C14: 113.0
C5-C4-C14: 107.3
C4-C5-C6: 112.8
C5-C6-C7: 112.5
C6-C7-C8: 111.7
C6-C7-C10: 108.6
C8-C7-C10: 113.4
C7-C8-O9: 112.6
C7-C10-C11: 119.3
C7-C10-C14: 113.7
C11-C10-C14: 102.3

CC(=O)c1cnccc1C(N)=O:

bond: length (Å)
C1-C2: 1.503
C2=O3: 1.216
C2-C4: 1.500
C4:C5: 1.400
C5:N6: 1.330
N6:C7: 1.335
C7:C8: 1.386
C8:C9: 1.392
C9-C10: 1.515
C10-N11: 1.346
C10=O12: 1.219
C9:C4: 1.404

angle: value (degrees)
C1-C2-O3: 121.0
C1-C2-C4: 117.1
O3-C2-C4: 121.9
C2-C4-C5: 116.5
C2-C4-C9: 125.9
C5-C4-C9: 117.6
C4-C5-N6: 125.1
C5-N6-C7: 116.5
N6-C7-C8: 123.4
C7-C8-C9: 120.1
C8-C9-C10: 114.3
C8-C9-C4: 117.3
C10-C9-C4: 128.3
C9-C10-N11: 117.6

CC(=O)/C=C/C=N/c1cccs1:

bond: length (Å)
C1-C2: 1.505
C2=O3: 1.214
C2-C4: 1.487
C4=C5: 1.343
C5-C6: 1.445
C6=N7: 1.285
N7-C8: 1.380
C8:C9: 1.372
C9:C10: 1.417
C10:C11: 1.365
C11:S12: 1.714
S12:C8: 1.746

angle: value (degrees)
C1-C2-O3: 122.2
C1-C2-C4: 116.2
O3-C2-C4: 121.6
C2-C4-C5: 121.4
C4-C5-C6: 122.3
C5-C6-N7: 120.4
C6-N7-C8: 120.2
N7-C8-C9: 123.7
N7-C8-S12: 125.6
C9-C8-S12: 110.7
C8-C9-C10: 113.1
C9-C10-C11: 112.5
C10-C11-S12: 112.4
C11-S12-C8: 91.4

CC(=O)/C=C\C=N/c1cccs1:

bond: length (Å)
C1-C2: 1.506
C2=O3: 1.216
C2-C4: 1.486
C4=C5: 1.346
C5-C6: 1.462
C6=N7: 1.286
N7-C8: 1.388
C8:C9: 1.376
C9:C10: 1.419
C10:C11: 1.366
C11:S12: 1.712
S12:C8: 1.727

angle: value (degrees)
C1-C2-O3: 121.9
C1-C2-C4: 115.7
O3-C2-C4: 122.4
C2-C4-C5: 125.0
C4-C5-C6: 125.8
C5-C6-N7: 125.8
C6-N7-C8: 120.4
N7-C8-C9: 130.8
N7-C8-S12: 117.7
C9-C8-S12: 111.1
C8-C9-C10: 112.5
C9-C10-C11: 112.6
C10-C11-S12: 111.9
C11-S12-C8: 91.8

CC(=O)/C=C\C=N\c1cccs1:

bond: length (Å)
C1-C2: 1.507
C2=O3: 1.217
C2-C4: 1.485
C4=C5: 1.348
C5-C6: 1.450
C6=N7: 1.288
N7-C8: 1.388
C8:C9: 1.378
C9:C10: 1.415
C10:C11: 1.370
C11:S12: 1.706
S12:C8: 1.725

angle: value (degrees)
C1-C2-O3: 121.5
C1-C2-C4: 115.2
O3-C2-C4: 123.3
C2-C4-C5: 126.5
C4-C5-C6: 126.9
C5-C6-N7: 117.5
C6-N7-C8: 118.5
N7-C8-C9: 132.2
N7-C8-S12: 116.6
C9-C8-S12: 111.2
C8-C9-C10: 112.3
C9-C10-C11: 112.7
C10-C11-S12: 111.8
C11-S12-C8: 92.0